# Conformers of CCC[Si@@](C)(CN)c1cnc([C@](C)(O)O[C@H](NC)C(N)=O)nn1 (calculated, gas phase, atoms numbered as in the SMILES, hydrogens last, ±0.1 kcal/mol)

conformer  shape                                                                                                                                 energy above the lowest (kcal/mol)
1          C1-C2-C3-Si4 -69°; C2-C3-Si4-C5 -26°; C3-Si4-C6-N7 -66°; Si4-C6-N7-H36 -175°; C3-Si4-C8-C9 141°; hydrogen bond O14-H···N22 1.95 Å     0.00
2          C1-C2-C3-Si4 -65°; C2-C3-Si4-C5 -160°; C3-Si4-C6-N7 -169°; Si4-C6-N7-H36 -175°; C3-Si4-C8-C9 -157°; hydrogen bond O14-H···N22 2.09 Å  0.35
3          C1-C2-C3-Si4 178°; C2-C3-Si4-C5 53°; C3-Si4-C6-N7 166°; Si4-C6-N7-H36 -76°; C3-Si4-C8-C9 159°; hydrogen bond O14-H···N22 2.02 Å       0.86
4          C1-C2-C3-Si4 177°; C2-C3-Si4-C5 57°; C3-Si4-C6-N7 -56°; Si4-C6-N7-H36 69°; C3-Si4-C8-C9 120°; hydrogen bond O14-H···N10 2.09 Å        1.66
5          C1-C2-C3-Si4 177°; C2-C3-Si4-C5 55°; C3-Si4-C6-N7 -69°; Si4-C6-N7-H36 -70°; C3-Si4-C8-C9 122°; hydrogen bond O14-H···N22 2.05 Å       2.32